**Bond strengths of NC(=O)CC=Cc1cccc(Br)c1 (calculated, gas phase, 298.15 K, from a machine-learned potential, ±2 kJ/mol)**

| bond | radicals formed | bond dissociation enthalpy (kJ/mol) |
| --- | --- | --- |
| C-N | [NH2] (amino radical) + O=[C]CC=Cc1cccc(Br)c1 | 414.7 |
| C-C | N[C]=O + [CH2]C=Cc1cccc(Br)c1 | 286.0 |
| C-C | [CH2]C(N)=O + [CH]=Cc1cccc(Br)c1 | 410.1 |
| C-C | [CH]=CCC(N)=O + Brc1c[c]ccc1 | 490.9 |
| C-Br | NC(=O)CC=Cc1c[c]ccc1 + [Br] (bromine atom) | 342.8 |
| N-H | [NH]C(=O)CC=Cc1cccc(Br)c1 + [H] (hydrogen atom) | 470.6 |
| C-H | NC(=O)[CH]C=Cc1cccc(Br)c1 + [H] (hydrogen atom) | 332.6 |
| C-H | NC(=O)C[C]=Cc1cccc(Br)c1 + [H] (hydrogen atom) | 452.7 |
| C-H | NC(=O)CC=[C]c1cccc(Br)c1 + [H] (hydrogen atom) | 440.0 |
| C-H | NC(=O)CC=Cc1[c]ccc(Br)c1 + [H] (hydrogen atom) | 471.5 |
| C-H | NC(=O)CC=Cc1c[c]cc(Br)c1 + [H] (hydrogen atom) | 472.0 |
| C-H | NC(=O)CC=Cc1cc[c]c(Br)c1 + [H] (hydrogen atom) | 479.1 |
| C-H | NC(=O)CC=Cc1[c]c(Br)ccc1 + [H] (hydrogen atom) | 473.7 |